Tautomeric equilibria, calculated (isolated molecules, 298.15 K, ±0.4 to 1 kcal/mol)

tautomer A: tautomer B, ΔH (A to B) (kcal/mol), ΔG (A to B) (kcal/mol), B at equilibrium (%)
CC(C)(C)C(F)NC(=O)c1ccccc1: CC(C)(C)C(F)N=C(O)c1ccccc1, 10.2, 10.6, <1
CC(=O)Oc1c[nH]c(C=O)n1: CC(=O)Oc1cnc(C=O)[nH]1, 2.6, 2.5, 1
CC(=O)Oc1c[nH]c(C=O)n1: C=C(O)OC1=NC(=CO)N=C1, 35.6, 36.7, <1
CC(=O)Oc1c[nH]c(C=O)n1: C=C(O)Oc1cnc(C=O)[nH]1, 30.3, 30.7, <1
CC(=O)Oc1c[nH]c(C=O)n1: CC(=O)OC1=NC(=CO)N=C1, 14.1, 14.3, <1
CCC(=O)c1cccc(-c2ccccc2)c1: CC=C(O)c1cccc(-c2ccccc2)c1, 11.2, 10.8, <1
CC(C)CNC(=O)c1cccc(C(N)=O)c1: CC(C)CNC(=O)c1cccc(C(=N)O)c1, 11.7, 12.0, <1
CC(C)CNC(=O)c1cccc(C(N)=O)c1: CC(C)CN=C(O)c1cccc(C(N)=O)c1, 13.7, 13.7, <1
CC(C)CNC(=O)c1cccc(C(N)=O)c1: CC(C)CN=C(O)c1cccc(C(=N)O)c1, 25.5, 25.7, <1
C=CCOC(=O)C(O)Cl: C=CCOC(O)C(=O)Cl, 10.8, 10.6, <1
C=CCOC(=O)C(O)Cl: C=CCOC(O)=C(O)Cl, 30.1, 29.5, <1
COC(=O)Oc1ccc(C(=O)NC2CCCSC2)c(S(N)(=O)=O)c1: COC(=O)Oc1ccc(C(O)=NC2CCCSC2)c(S(N)(=O)=O)c1, 11.3, 11.9, <1
CSC(N)C(=O)NCC(C)=O: CSC(N)C(O)=NCC(C)=O, 14.5, 15.9, <1
CSC(N)C(=O)NCC(C)=O: CSC(=N)C(O)NC=C(C)O, 26.1, 27.8, <1
CSC(N)C(=O)NCC(C)=O: CSC(N)C(O)=NC=C(C)O, 15.6, 17.4, <1
CSC(N)C(=O)NCC(C)=O: C=C(O)CNC(O)=C(N)SC, 29.6, 31.1, <1
C=Cn1nnc(C(=O)Nc2ccccc2)n1: C=Cn1nnc(C(O)=Nc2ccccc2)n1, 13.8, 13.7, <1
Oc1ccc(C(F)F)nn1: O=c1ccc(C(F)F)n[nH]1, -5.6, -5.7, >99
CN(C)CNC(=O)NCC(F)(F)F: CN(C)CNC(O)=NCC(F)(F)F, 14.7, 15.0, <1
CN(C)CNC(=O)NCC(F)(F)F: CN(C)CN=C(O)NCC(F)(F)F, 12.7, 13.1, <1
C=CC(OC(C)=O)C(N)=O: C=CC(OC(C)=O)=C(N)O, 17.7, 18.2, <1
C=CC(OC(C)=O)C(N)=O: C=CC(OC(=C)O)C(N)=O, 25.6, 26.1, <1
C=CC(OC(C)=O)C(N)=O: C=CC(OC(=C)O)C(=N)O, 38.0, 38.5, <1
C=CC(OC(C)=O)C(N)=O: C=CC(OC(=C)O)=C(N)O, 42.9, 43.0, <1
N=CCc1ccccc1: NC=Cc1ccccc1, -1.4, -1.0, 85